Conformers of CS[C@@H](N)[C@H]1CCC[C@H]1N, calculated (gas phase, atoms numbered as in the SMILES, hydrogens last, ±0.1 kcal/mol)

{"conformer": "1", "shape": "C1-S2-C3-N4 -67°; S2-C3-N4-H15 74°; S2-C3-C5-C6 60°; C8-C9-N10-H25 -57°", "delta_e_kcal_per_mol": 0.00}
{"conformer": "2", "shape": "C1-S2-C3-N4 146°; S2-C3-N4-H15 -48°; S2-C3-C5-C6 67°; C8-C9-N10-H25 -57°", "delta_e_kcal_per_mol": 0.93}
{"conformer": "3", "shape": "C1-S2-C3-N4 66°; S2-C3-N4-H15 59°; S2-C3-C5-C6 65°; C8-C9-N10-H25 179°", "delta_e_kcal_per_mol": 0.94}
{"conformer": "4", "shape": "C1-S2-C3-N4 60°; S2-C3-N4-H15 67°; S2-C3-C5-C6 67°; C8-C9-N10-H25 56°", "delta_e_kcal_per_mol": 1.09}
{"conformer": "5", "shape": "C1-S2-C3-N4 165°; S2-C3-N4-H15 65°; S2-C3-C5-C6 176°; C8-C9-N10-H25 50°; hydrogen bond N4-H···N10 2.15 Å", "delta_e_kcal_per_mol": 2.08}